## Isomers, computed (isolated molecules, 298.15 K)

### C12H16ClNO (±0.2 kcal/mol)

| isomer | ΔH relative to the lowest isomer listed (kcal/mol) |
| --- | --- |
| CO/C(CCc1ccccc1)=N/CCCl | 0.0 |
| CO/C(CCc1ccccc1)=N\CCCl | 5.4 |

### C5H7NO4S (±0.5 kcal/mol)

| isomer | ΔH relative to the lowest isomer listed (kcal/mol) |
| --- | --- |
| CS(=O)(=O)[C@@H]1CC(=O)NC1=O | 0.0 |
| CS(=O)(=O)[C@@H](C#N)CC(=O)O | 18.5 |
| CS(=O)(=O)[C@@H](CC#N)C(=O)O | 18.5 |
| C#CCS(=O)(=O)NCC(=O)O | 51.8 |
| C#CCNS(=O)(=O)CC(=O)O | 53.1 |
| CS[C@@H]1C[C@@H]([N+](=O)[O-])OC1=O | 73.4 |
| CC(=O)COC(=S)C[N+](=O)[O-] | 93.3 |
| O=[N+]([O-])COC(=S)C[C@@H]1CO1 | 119.8 |

### C8H12F3NO3S (±0.7 kcal/mol)

| isomer | ΔH relative to the lowest isomer listed (kcal/mol) |
| --- | --- |
| COC(=O)CNC(=O)[C@@H](CC(F)(F)F)SC | 0.0 |
| COC(=O)[C@@H](CSC)C(=O)NCC(F)(F)F | 2.5 |
| CS[C@@]1([N+](=O)[O-])CCCC[C@@H]1OC(F)(F)F | 71.1 |

### C9H14O2 (±0.5 kcal/mol)

| isomer | ΔH relative to the lowest isomer listed (kcal/mol) |
| --- | --- |
| C=C(C)C[C@@H](C(=C)C)C(=O)O | 0.0 |
| C=C(C)[C@@H](CC1CC1)C(=O)O | 9.0 |
| C=C[C@@H](CC1CCC1)C(=O)O | 10.3 |
| C=CC[C@@H](C=O)CCC(C)=O | 11.2 |
| CC(=O)[C@@H](CC=O)CC1CC1 | 16.1 |
| C#C[C@@H](CC(C)(C)C)C(=O)O | 16.1 |
| CC(=O)CC[C@@H](C=O)C1CC1 | 16.7 |
| CC(=O)C[C@@H](C=O)CC1CC1 | 17.0 |
| O=C(O)[C@@H](CC1CC1)C1CC1 | 17.2 |
| CC(=O)[C@@H](C=O)CC1CCC1 | 17.5 |
| CC#C[C@@H](CC=O)CCCO | 38.9 |
| O=C[C@@H](C[C@H]1CO1)C1CCC1 | 44.8 |

### C9H16F2N2 (±0.2 kcal/mol)

| isomer | ΔH relative to the lowest isomer listed (kcal/mol) |
| --- | --- |
| FC(F)[C@@H]1CNC[C@@H]2CNCC[C@H]21 | 0.0 |
| FC(F)[C@@H]1CNC[C@@H]2CNCC[C@@H]21 | 2.5 |
| FC(F)[C@@H]1CNC[C@H]2CNCC[C@H]21 | 3.2 |
| FC(F)[C@@H]1CNC[C@H]2CNCC[C@@H]21 | 7.0 |

### C11H19N3O (±0.2 kcal/mol)

| isomer | ΔH relative to the lowest isomer listed (kcal/mol) |
| --- | --- |
| NC(=O)[C@@]12CCNCC[C@@]13CCN[C@H]3C2 | 0.0 |
| NC(=O)[C@@]12CCNCC[C@]13CCN[C@@H]3C2 | 5.5 |
| NC(=O)[C@@]12CCNCC[C@@]13CCN[C@@H]3C2 | 27.8 |
| NC(=O)[C@@]12CCNCC[C@]13CCN[C@H]3C2 | 58.1 |

### C14H17FOS (±0.3 kcal/mol)

| isomer | ΔH relative to the lowest isomer listed (kcal/mol) |
| --- | --- |
| C=C[C@H](C[C@H](C=C)[S@@](C)=O)c1ccc(F)cc1 | 0.0 |
| C=C[C@H](C[C@H](C=C)[S@](C)=O)c1ccc(F)cc1 | 0.0 |
| C=C[C@@H](C[C@H](C=C)[S@@](C)=O)c1ccc(F)cc1 | 0.5 |
| C=C[C@@H](C[C@H](C=C)[S@](C)=O)c1ccc(F)cc1 | 0.6 |

### C6H9BrClF3N2O (±0.2 kcal/mol)

| isomer | ΔH relative to the lowest isomer listed (kcal/mol) |
| --- | --- |
| N[C@@]1(Br)CNCC[C@@]1(Cl)OC(F)(F)F | 0.0 |
| N[C@@]1(Br)CNCC[C@]1(Cl)OC(F)(F)F | 0.3 |